**Computed reaction enthalpies from bond strengths (gas phase, 298.15 K, bond dissociation enthalpies in kcal/mol, from a machine-learned potential, ±0.6 kcal/mol)**

CS(=O)(=O)c1cncc(C=O)c1 + ClCl -> Cl + CS(=O)(=O)c1cc(C=O)cnc1Cl
Broken: H-C in CS(=O)(=O)c1cncc(C=O)c1 108.9, Cl-Cl in ClCl 57.8
Formed: H-Cl in Cl 103.0, C-Cl in CS(=O)(=O)c1cc(C=O)cnc1Cl 91.0
ΔH = 166.7 - 194.0 = -27.3 kcal/mol

CS(=O)(=O)c1cncc(Cc2ccccc2)c1 + ClCl -> ClCc1ccccc1 + CS(=O)(=O)c1cncc(Cl)c1
Broken: C-C in CS(=O)(=O)c1cncc(Cc2ccccc2)c1 92.6, Cl-Cl in ClCl 57.8
Formed: C-Cl in ClCc1ccccc1 71.6, C-Cl in CS(=O)(=O)c1cncc(Cl)c1 96.0
ΔH = 150.4 - 167.6 = -17.2 kcal/mol